Conformers, computed (isolated molecules, atoms numbered as in the SMILES, hydrogens last, ±0.1 kcal/mol)

**CCO[C@H]1SC[C@H]2CC[C@@H](/N=N/c3ccnnn3)[C@@H]2S1**

conformer,shape,ΔE (kcal/mol)
1,C1-C2-O3-C4 -179°; C2-O3-C4-S5 71°; C9-C10-N11-N12 -122°; N11-N12-C13-C14 38°; O3 on C4 axial; C8 on C7 equatorial; C10 on C19 equatorial,0.00
2,C1-C2-O3-C4 -180°; C2-O3-C4-S5 162°; C9-C10-N11-N12 -131°; N11-N12-C13-C14 27°; O3 on C4 axial; C8 on C7 equatorial; C10 on C19 equatorial,0.24
3,C1-C2-O3-C4 -180°; C2-O3-C4-S5 167°; C9-C10-N11-N12 -142°; N11-N12-C13-C14 -135°; O3 on C4 axial; C8 on C7 equatorial; C10 on C19 equatorial,0.59
4,C1-C2-O3-C4 176°; C2-O3-C4-S5 70°; C9-C10-N11-N12 -126°; N11-N12-C13-C14 -25°; O3 on C4 axial; C8 on C7 equatorial; C10 on C19 equatorial,0.77
5,C1-C2-O3-C4 -76°; C2-O3-C4-S5 164°; C9-C10-N11-N12 -121°; N11-N12-C13-C14 38°; O3 on C4 axial; C8 on C7 equatorial; C10 on C19 equatorial,1.20

**CCO[C@H]1SC[C@H]2CC[C@](O)(F)C[C@]2(P(C)C)[C@H]1Cl**

conformer,shape,ΔE (kcal/mol)
1,C1-C2-O3-C4 180°; C2-O3-C4-S5 76°; C9-C10-O11-H33 97°; C13-C14-P15-C16 -89°; O3 on C4 axial; C8 on C7 equatorial; C13 on C14 equatorial; P15 on C14 axial; Cl19 on C18 equatorial; C6 on C7 equatorial; O11 on C10 axial; F12 on C10 equatorial; P15 on C14 axial; C18 on C14 equatorial,0.00
2,C1-C2-O3-C4 -180°; C2-O3-C4-S5 75°; C9-C10-O11-H33 -44°; C13-C14-P15-C16 -42°; O3 on C4 axial; C8 on C7 equatorial; C13 on C14 equatorial; P15 on C14 axial; Cl19 on C18 equatorial; C6 on C7 equatorial; O11 on C10 axial; F12 on C10 equatorial; P15 on C14 axial; C18 on C14 equatorial,2.45
3,C1-C2-O3-C4 -178°; C2-O3-C4-S5 77°; C9-C10-O11-H33 175°; C13-C14-P15-C16 -87°,3.18
4,C1-C2-O3-C4 -176°; C2-O3-C4-S5 76°; C9-C10-O11-H33 -180°; C13-C14-P15-C16 78°; O3 on C4 axial; C8 on C7 equatorial; C13 on C14 equatorial; P15 on C14 axial; Cl19 on C18 equatorial; C6 on C7 equatorial; O11 on C10 axial; F12 on C10 equatorial; P15 on C14 axial; C18 on C14 equatorial,3.25